# Reaction thermochemistry, calculated (gas phase, 298.15 K, ±0.7 kcal/mol)

reaction: type, ΔH (kcal/mol)
- C=CC1CCC(C(C)(C)C)C(Cl)C1 + Cl ⇌ C=CC1CCC(C(C)(C)C)CC1 + ClCl: reverse of the chlorination of a saturated carbon, 30.7
- C=CC1CCC(C(C)=NO)CC1 + O ⇌ C=CC1CCC(C(C)=O)CC1 + NO: reverse of the oxime formation, 10.9